## Conformers, calculated (isolated molecules, atoms numbered as in the SMILES, hydrogens last, ±0.1 kcal/mol)

### C[C@H](O)[C@H]1CO1

| conformer | shape | relative energy (kcal/mol) |
| --- | --- | --- |
| 1 | C1-C2-O3-H11 -168°; C1-C2-C4-C5 88°; hydrogen bond O3-H···O6 2.24 Å | 0.00 |
| 2 | C1-C2-O3-H11 -70°; C1-C2-C4-C5 -13° | 2.09 |
| 3 | C1-C2-O3-H11 179°; C1-C2-C4-C5 -148° | 2.12 |
| 4 | C1-C2-O3-H11 -45°; C1-C2-C4-C5 -144° | 2.83 |

### CC(=O)O/C=C\C=C\CF

| conformer | shape | relative energy (kcal/mol) |
| --- | --- | --- |
| 1 | C1-C2-O4-C5 -180°; C2-O4-C5-C6 180°; C5-C6-C7-C8 -178°; C7-C8-C9-F10 122° | 0.00 |
| 2 | C1-C2-O4-C5 -178°; C2-O4-C5-C6 -179°; C5-C6-C7-C8 1°; C7-C8-C9-F10 122° | 2.46 |
| 3 | C1-C2-O4-C5 -4°; C2-O4-C5-C6 156°; C5-C6-C7-C8 179°; C7-C8-C9-F10 -121° | 6.39 |
| 4 | C1-C2-O4-C5 4°; C2-O4-C5-C6 -160°; C5-C6-C7-C8 180°; C7-C8-C9-F10 -123° | 6.44 |

### COc1cc(C)c(OC(=O)[C@H]2CCN[C@H]2OC(F)(F)F)cn1

| conformer | shape | relative energy (kcal/mol) |
| --- | --- | --- |
| 1 | C1-O2-C3-C4 -179°; C5-C7-O8-C9 -80°; C7-O8-C9-O10 4°; O8-C9-C11-C12 -176°; N14-C15-O16-C17 -87° | 0.00 |
| 2 | C1-O2-C3-C4 -180°; C5-C7-O8-C9 78°; C7-O8-C9-O10 -4°; O8-C9-C11-C12 -178°; N14-C15-O16-C17 -92° | 0.30 |
| 3 | C1-O2-C3-C4 -179°; C5-C7-O8-C9 75°; C7-O8-C9-O10 0°; O8-C9-C11-C12 5°; N14-C15-O16-C17 -92° | 1.02 |
| 4 | C1-O2-C3-C4 179°; C5-C7-O8-C9 -80°; C7-O8-C9-O10 4°; O8-C9-C11-C12 178°; N14-C15-O16-C17 -89° | 1.99 |
| 5 | C1-O2-C3-C4 -180°; C5-C7-O8-C9 79°; C7-O8-C9-O10 -5°; O8-C9-C11-C12 -180°; N14-C15-O16-C17 -92° | 2.37 |

### C(#CCc1ccccc1)Cc1ccccc1

| conformer | shape | relative energy (kcal/mol) |
| --- | --- | --- |
| 1 | C2-C3-C4-C5 147°; C1-C10-C11-C12 -17° | 0.00 |
| 2 | C2-C3-C4-C5 -178°; C1-C10-C11-C12 -146° | 0.07 |
| 3 | C2-C3-C4-C5 -171°; C1-C10-C11-C12 129° | 0.21 |
| 4 | C2-C3-C4-C5 0°; C1-C10-C11-C12 -118° | 0.27 |
| 5 | C2-C3-C4-C5 167°; C1-C10-C11-C12 -100° | 0.44 |

### FC(F)(F)O[C@@H]1CC[C@@H](Cc2nnno2)CC1

| conformer | shape | relative energy (kcal/mol) |
| --- | --- | --- |
| 1 | F1-C2-O5-C6 177°; C2-O5-C6-C7 -108°; C8-C9-C10-C11 -178°; C9-C10-C11-N12 -113°; O5 on C6 equatorial; C10 on C9 equatorial | 0.00 |
| 2 | F1-C2-O5-C6 179°; C2-O5-C6-C7 -111°; C8-C9-C10-C11 -59°; C9-C10-C11-N12 118°; O5 on C6 equatorial; C10 on C9 equatorial | 0.01 |
| 3 | F1-C2-O5-C6 -178°; C2-O5-C6-C7 -134°; C8-C9-C10-C11 59°; C9-C10-C11-N12 88°; O5 on C6 equatorial; C10 on C9 equatorial | 0.67 |
| 4 | F1-C2-O5-C6 -79°; C2-O5-C6-C7 -172°; C8-C9-C10-C11 -62°; C9-C10-C11-N12 -75°; O5 on C6 equatorial; C10 on C9 equatorial | 1.18 |

### C=C(/C=C\B(O)O)N(C)C

| conformer | shape | relative energy (kcal/mol) |
| --- | --- | --- |
| 1 | C1-C2-C3-C4 -59°; C3-C4-B5-O6 -170°; C4-B5-O6-H15 179°; C4-B5-O7-H16 5°; C1-C2-N8-C9 3° | 0.00 |
| 2 | C1-C2-C3-C4 -72°; C3-C4-B5-O6 14°; C4-B5-O6-H15 3°; C4-B5-O7-H16 180°; C1-C2-N8-C9 -155° | 1.58 |
| 3 | C1-C2-C3-C4 -60°; C3-C4-B5-O6 -169°; C4-B5-O6-H15 -1°; C4-B5-O7-H16 6°; C1-C2-N8-C9 141° | 2.61 |
| 4 | C1-C2-C3-C4 -59°; C3-C4-B5-O6 -52°; C4-B5-O6-H15 177°; C4-B5-O7-H16 177°; C1-C2-N8-C9 -155° | 9.27 |